Geometry, calculated (gas phase, Å, at the energy minimum):

**C[P@](C[C@H](O)[C@@H]1C[C@H]2CCOC[C@@H]2C1)[C@@]1(C(F)F)CC[C@@H](NO)S1, C16H28F2NO3PS**

Rotational constants (GHz): 0.351, 0.098, 0.092

52
C16H28F2NO3PS
H 1.6736 -2.4182 1.1538
C 0.5332 -0.6647 1.6283
H 1.4575 1.9638 -0.0834
H -1.3763 -0.9545 -1.5911
C -1.2207 3.9320 2.6314
H 2.4924 -0.9116 0.8183
H -1.2274 -1.0806 2.3652
P 1.2132 -1.4525 -1.0848
H -1.9745 -3.6088 -4.2762
H -0.9322 3.7271 3.6724
H -0.3218 0.5377 0.1025
C -1.6075 -2.8206 -3.6151
O -0.7425 5.2102 2.2379
H -3.3165 -2.0405 -2.5480
N -1.5364 -1.5326 -4.2982
H -0.2740 -3.5112 0.6649
H -1.9503 1.1074 1.7404
H 0.0290 -1.3026 -5.3278
H 0.9080 6.3304 2.0112
C 0.8773 2.9147 1.7835
C 1.3763 4.2954 1.4067
H 1.0012 -0.5147 2.6114
O -0.6007 -1.5213 1.7868
C -0.1608 -3.8635 -0.3580
C -0.9284 1.4037 1.9789
H 3.5771 -1.6984 -1.3667
H -1.9420 -2.0330 -0.3141
C -0.6435 2.8747 1.7185
H 2.2382 1.2726 1.3288
C 0.6715 5.3098 2.3033
H -2.4724 -1.3132 -4.6276
C -1.5249 -1.9996 -1.3195
C -0.1567 -2.7118 -1.3465
H -2.3067 3.9874 2.5780
F 0.9849 -4.5935 -0.4409
O -0.8144 -1.7187 -5.5226
C -2.4359 -2.6569 -2.3527
H 2.8915 -3.2687 -0.8979
C 0.1183 0.6952 1.0893
S 0.0429 -3.3277 -3.0617
H 1.1497 2.7335 2.8326
H 2.7168 -2.6668 -2.5600
H 2.4569 4.3903 1.5333
C 1.3017 1.6962 0.9626
C 1.5242 -1.4146 0.7497
H -0.9496 3.1166 0.6940
H 0.9979 5.1641 3.3418
H -2.7691 -3.6343 -2.0140
C 2.7401 -2.3827 -1.5101
F -1.1843 -4.7298 -0.6066
H 1.1402 4.5035 0.3604
H -0.7441 1.1815 3.0376

**C[P@](C[C@H](O)[C@H]1CCCc2ccccc21)c1conc1C(=O)O, C17H20NO4P**

Rotational constants (GHz): 0.502, 0.109, 0.104

43
C17H20NO4P
O 5.5689 -0.9027 -2.2109
H -4.9750 0.0924 -0.8280
O 4.8769 -3.6046 0.7019
H -1.1212 -1.7659 -1.1827
C -3.5849 3.7904 -0.3186
C -1.4177 2.8254 -0.6908
H -0.5207 0.4225 -1.7395
C -4.1251 2.5143 -0.2774
O -0.4250 0.4679 1.6108
H 1.5291 -0.7381 -0.7716
H -3.5767 -1.9605 -1.2197
C -3.3253 1.3788 -0.4304
C 3.6033 -1.7699 0.8139
C -1.0077 0.3415 -0.7614
C -3.9608 0.0124 -0.4352
H 5.5153 -0.1835 -2.8533
C 1.8548 -1.3022 2.9001
H 1.4559 -2.2928 2.6766
C 1.0983 -0.7021 0.2293
C -1.9469 1.5305 -0.6229
H -4.2219 4.6553 -0.1977
C -1.7209 -1.0112 -0.6738
P 2.5017 -0.4503 1.4084
O 3.7330 0.1554 -1.4698
H 3.6122 -3.4318 2.3101
N 5.2029 -2.8604 -0.4075
C 0.1118 0.4473 0.2905
H 0.6685 1.3732 0.1165
H -1.7837 4.9339 -0.5958
H -1.7861 -1.3059 0.3771
C 4.4576 -1.7828 -0.3341
C -2.2197 3.9466 -0.5375
C -3.1282 -0.9671 -1.2465
C 3.9368 -2.9456 1.4076
H 0.6056 -1.6536 0.4369
H -0.3594 2.9576 -0.8761
H -3.1019 -0.6485 -2.2921
H -4.0472 -0.3601 0.5902
H -5.1906 2.3848 -0.1343
H -1.0161 1.2247 1.6696
H 2.6438 -1.3848 3.6473
H 1.0535 -0.6877 3.3032
C 4.5329 -0.7428 -1.3823

**C[P@](C[C@H](O)[C@@H]1CCCc2ccccc21)c1conc1C(=O)O, C17H20NO4P**

Rotational constants (GHz): 0.369, 0.174, 0.160

43
C17H20NO4P
H 0.3700 4.5286 -1.1140
H 3.2803 -1.2434 1.9493
C 0.4925 3.7389 -1.8336
C -1.4920 -2.4023 -0.3968
C -1.6869 -1.5642 0.8363
H 1.2227 -2.1356 2.0418
C -0.5883 -1.1602 1.6055
C 0.9536 -2.3319 -0.0714
H 2.3213 1.4791 0.1400
O 0.7699 4.1473 -3.0909
C 0.8395 -1.5150 1.2200
H -1.3883 -1.7491 -1.2695
H -0.3405 -3.9456 0.5689
O 3.1284 -0.6773 1.1891
C -0.8226 -0.4552 2.7912
H -2.3789 -3.0168 -0.5563
H -3.8138 -1.5117 0.6318
H 0.9911 -1.6674 -0.9348
H 1.8916 -2.8859 -0.0594
C 0.4132 2.3844 -1.7527
C -2.9719 -1.1986 1.2367
H 1.9520 0.1094 -0.8982
C 0.6747 2.0078 -3.1045
C 1.6310 0.6454 -0.0055
N 0.8878 3.0370 -3.8864
C -0.2376 -3.2549 -0.2729
H 1.5669 0.3083 2.1047
C -0.1648 2.6099 0.9399
C -3.1889 -0.4549 2.3878
C 1.7584 -0.2774 1.2000
H 1.0147 1.5121 -5.3446
O 0.5846 -0.3490 -3.0374
C -2.1050 -0.0934 3.1808
O 0.9254 0.6058 -5.0166
H -2.2580 0.4548 4.0999
H -0.0953 -3.8528 -1.1731
P -0.0583 1.3137 -0.3588
H -0.3593 2.1192 1.8922
C 0.7218 0.6452 -3.6961
H -1.0089 3.2673 0.7317
H 0.7498 3.2000 1.0202
H 0.0122 -0.1904 3.4286
H -4.1939 -0.1812 2.6773